Proton affinities, calculated (isolated molecules, 298.15 K, machine-learned potential, ±0.5 kcal/mol)

CCc1cc(C=CC2CO2)cc(OC(=O)c2cc[nH]n2)c1:

| ion formed | atom | proton affinity (kcal/mol) |
| --- | --- | --- |
| CCc1cc(C=CC2CO2)cc(OC(=O)c2cc[nH][nH+]2)c1 | N | 214.8 |
| CCc1cc(C=CC2CO2)cc(OC(=[OH+])c2cc[nH]n2)c1 | O | 213.2 |
| CCc1cc(C=CC2CO2)cc([OH+]C(=O)c2cc[nH]n2)c1 | O | 196.3 |

CCc1cc(Cl)c(C=NO)c(C#N)n1:

| ion formed | atom | proton affinity (kcal/mol) |
| --- | --- | --- |
| CCc1cc(Cl)c(C=NO)c(C#N)[nH+]1 | N | 214.2 |
| CCc1cc(Cl)c(C=[NH+]O)c(C#N)n1 | N | 205.0 |
| CCc1cc(Cl)c(C=NO)c(C#[NH+])n1 | N | 197.4 |
| CCc1cc(Cl)c(C=N[OH2+])c(C#N)n1 | O | 183.3 |

CCc1cc(NC)c[nH]1:

| ion formed | atom | proton affinity (kcal/mol) |
| --- | --- | --- |
| CCc1cc([NH2+]C)c[nH]1 | N | 227.1 |

CCc1cc(O)ncn1:

| ion formed | atom | proton affinity (kcal/mol) |
| --- | --- | --- |
| CCc1cc(O)nc[nH+]1 | N | 221.7 |
| CCc1cc(O)[nH+]cn1 | N | 214.1 |
| CCc1cc([OH2+])ncn1 | O | 169.7 |